**Calculated geometry and vibrations of CCO[C@@H]1CC[C@@H](N)[C@H]2C[C@@H](Cc3ccccc3)CC[C@@H]21, C19H29NO (isolated molecules, Å, at the energy minimum)**

Frequencies (harmonic, cm-1): 24, 30, 36, 40, 55, 76, 92, 128, 142, 168, 190, 212, 252, 261, 265, 283, 304, 335, 350, 352, 364, 380, 412, 420, 458, 501, 512, 522, 558, 585, 609, 629, 670, 696, 711, 750, 801, 811, 823, 827, 840, 857, 860, 870, 898, 905, 920, 926, 945, 962, 974, 979, 986, 1003, 1018, 1028, 1034, 1050, 1072, 1074, 1086, 1092, 1099, 1112, 1123, 1132, 1144, 1146, 1157, 1172, 1181, 1188, 1196, 1199, 1210, 1228, 1234, 1250, 1256, 1265, 1302, 1306, 1314, 1317, 1333, 1338, 1354, 1360, 1361, 1368, 1371, 1374, 1384, 1388, 1390, 1396, 1405, 1410, 1422, 1430, 1443, 1483, 1484, 1489, 1490, 1491, 1492, 1501, 1506, 1508, 1532, 1534, 1631, 1653, 1654, 2956, 2969, 2984, 2999, 3015, 3021, 3022, 3024, 3028, 3031, 3039, 3047, 3048, 3051, 3059, 3068, 3072, 3072, 3087, 3092, 3127, 3131, 3165, 3167, 3184, 3192, 3206, 3494, 3576
Zero-point energy: 283.7 kcal/mol
Entropy at 298.15 K (vibrations below 60 cm^-1 counted as 60): 608.6 J/(mol K)
Rotational constants (GHz): 0.625, 0.152, 0.136

50
CCO[C@@H]1CC[C@@H](N)[C@H]2C[C@@H](Cc3ccccc3)CC[C@@H]21 C19H29NO
C -2.7602 -2.3136 -3.8591
C -3.2104 -1.0839 -3.1075
O -2.1919 -0.7332 -2.1944
C -2.5238 0.3687 -1.3558
C -2.4083 1.7088 -2.0794
C -0.9707 1.9999 -2.5044
C 0.0145 1.9186 -1.3398
N -0.2458 3.0107 -0.3967
C -0.1334 0.5635 -0.6517
C 0.8073 0.3365 0.5232
C 0.8356 -1.1550 0.9078
C 1.1425 -1.3391 2.3986
C 2.4311 -0.6855 2.8173
C 2.4405 0.4803 3.5808
C 3.6383 1.0968 3.9327
C 4.8489 0.5520 3.5230
C 4.8538 -0.6140 2.7629
C 3.6552 -1.2245 2.4150
C -0.4821 -1.8500 0.5215
C -1.6866 -0.9300 0.6909
C -1.5721 0.3439 -0.1711
H -1.8417 -2.1074 -4.4053
H -2.5724 -3.1321 -3.1667
H -3.5243 -2.6251 -4.5699
H -4.1409 -1.2813 -2.5614
H -3.4055 -0.2629 -3.8051
H -3.5539 0.2333 -0.9979
H -2.7540 2.4841 -1.3936
H -3.0674 1.7331 -2.9486
H -0.6632 1.2733 -3.2594
H -0.9133 2.9876 -2.9691
H 1.0325 1.9711 -1.7497
H 0.4389 2.9972 0.3488
H -0.1379 3.9001 -0.8677
H 0.0929 -0.1838 -1.4183
H 1.8186 0.6843 0.2986
H 0.4566 0.9255 1.3786
H 1.6439 -1.6313 0.3447
H 0.3177 -0.9250 2.9851
H 1.1878 -2.4085 2.6190
H 1.5003 0.9073 3.9066
H 3.6239 1.9989 4.5284
H 5.7802 1.0273 3.7964
H 5.7913 -1.0489 2.4453
H 3.6669 -2.1334 1.8261
H -0.6072 -2.7520 1.1249
H -0.4399 -2.1723 -0.5195
H -2.5993 -1.4699 0.4312
H -1.7802 -0.6500 1.7429
H -1.8328 1.2100 0.4419